Isomers (calculated, gas phase, 298.15 K):

C7H13NOS (±0.2 kcal/mol)

isomer: enthalpy above the lowest of these (kcal/mol)
CC#CC[C@H](CN)[S@](C)=O: 0.0
CC#CC[C@H](CN)[S@@](C)=O: 0.8

C7H10OS (±0.4 kcal/mol)

CCc1cscc1CO: 0.0
C#C[C@H]1C[C@H](OC)CS1: 46.1

C15H15N (±0.3 kcal/mol)

N#CC[C@@H]1C=C[C@H](Cc2ccccc2)C=C1: 0.0
N#CC[C@@H]1C=C[C@@H](Cc2ccccc2)C=C1: 2.1